# Bond dissociation enthalpies, computed (isolated molecules, 298.15 K, ±3 kJ/mol)

## C#CC1CC(F)C(OCc2ccc3ncoc3c2)CCO1

| bond | radicals formed | bond dissociation enthalpy (kJ/mol) |
| --- | --- | --- |
| C-C | [C]#C + FC1C[CH]OCCC1OCc1ccc2ncoc2c1 | 499 |
| C-F | C#CC1C[CH]C(OCc2ccc3ncoc3c2)CCO1 + fluorine atom ([F]) | 474 |
| C-O | C#CC1CC(F)[CH]CCO1 + [O]Cc1ccc2ncoc2c1 | 363 |
| C-O | C#CC1CC(F)C([O])CCO1 + [CH2]c1ccc2ncoc2c1 | 314 |
| C-C | C#CC1CC(F)C(O[CH2])CCO1 + [c]1ccc2ncoc2c1 | 424 |
| C-H | [C]#CC1CC(F)C(OCc2ccc3ncoc3c2)CCO1 + hydrogen atom ([H]) | 555 |
| C-H | C#C[C]1CC(F)C(OCc2ccc3ncoc3c2)CCO1 + hydrogen atom ([H]) | 348 |
| C-H | C#CC1[CH]C(F)C(OCc2ccc3ncoc3c2)CCO1 + hydrogen atom ([H]) | 420 |
| C-H | C#CC1C[C](F)C(OCc2ccc3ncoc3c2)CCO1 + hydrogen atom ([H]) | 413 |
| C-H | C#CC1CC(F)[C](OCc2ccc3ncoc3c2)CCO1 + hydrogen atom ([H]) | 386 |
| C-H | C#CC1CC(F)C(O[CH]c2ccc3ncoc3c2)CCO1 + hydrogen atom ([H]) | 357 |
| C-H | C#CC1CC(F)C(OCc2[c]cc3ncoc3c2)CCO1 + hydrogen atom ([H]) | 474 |
| C-H | C#CC1CC(F)C(OCc2c[c]c3ncoc3c2)CCO1 + hydrogen atom ([H]) | 485 |
| C-H | C#CC1CC(F)C(OCc2ccc3n[c]oc3c2)CCO1 + hydrogen atom ([H]) | 499 |
| C-H | C#CC1CC(F)C(OCc2[c]c3ocnc3cc2)CCO1 + hydrogen atom ([H]) | 487 |
| C-H | C#CC1CC(F)C(OCc2ccc3ncoc3c2)[CH]CO1 + hydrogen atom ([H]) | 418 |
| C-H | C#CC1CC(F)C(OCc2ccc3ncoc3c2)C[CH]O1 + hydrogen atom ([H]) | 416 |

## CC(C)(CC(F)F)C(N)C(F)(F)c1nc[nH]c1C=NO

| bond | radicals formed | bond dissociation enthalpy (kJ/mol) |
| --- | --- | --- |
| C-C | methyl radical ([CH3]) + C[C](CC(F)F)C(N)C(F)(F)c1nc[nH]c1C=NO | 345 |
| C-C | C[C](C)C(N)C(F)(F)c1nc[nH]c1C=NO + [CH2]C(F)F | 358 |
| C-C | [CH2]C(C)(C)C(N)C(F)(F)c1nc[nH]c1C=NO + F[CH]F | 393 |
| C-F | CC(C)(C[CH]F)C(N)C(F)(F)c1nc[nH]c1C=NO + fluorine atom ([F]) | 504 |
| C-C | C[C](C)CC(F)F + N[CH]C(F)(F)c1nc[nH]c1C=NO | 314 |
| C-N | CC(C)([CH]C(F)(F)c1nc[nH]c1C=NO)CC(F)F + amino radical ([NH2]) | 356 |
| C-C | CC(C)([CH]N)CC(F)F + ON=Cc1[nH]cnc1[C](F)F | 333 |
| C-F | CC(C)(CC(F)F)C(N)[C](F)c1nc[nH]c1C=NO + fluorine atom ([F]) | 440 |
| C-C | CC(C)(CC(F)F)C(N)[C](F)F + ON=Cc1[c]nc[nH]1 | 459 |
| C-C | CC(C)(CC(F)F)C(N)C(F)(F)c1[c][nH]cn1 + [CH]=NO | 518 |
| N-O | CC(C)(CC(F)F)C(N)C(F)(F)c1nc[nH]c1C=[N] + hydroxyl radical ([OH]) | 271 |
| C-H | [CH2]C(C)(CC(F)F)C(N)C(F)(F)c1nc[nH]c1C=NO + hydrogen atom ([H]) | 426 |
| C-H | CC(C)([CH]C(F)F)C(N)C(F)(F)c1nc[nH]c1C=NO + hydrogen atom ([H]) | 412 |
| C-H | CC(C)(C[C](F)F)C(N)C(F)(F)c1nc[nH]c1C=NO + hydrogen atom ([H]) | 421 |
| C-H | CC(C)(CC(F)F)[C](N)C(F)(F)c1nc[nH]c1C=NO + hydrogen atom ([H]) | 385 |
| N-H | CC(C)(CC(F)F)C([NH])C(F)(F)c1nc[nH]c1C=NO + hydrogen atom ([H]) | 424 |
| C-H | CC(C)(CC(F)F)C(N)C(F)(F)c1n[c][nH]c1C=NO + hydrogen atom ([H]) | 495 |
| N-H | CC(C)(CC(F)F)C(N)C(F)(F)C1=C(C=NO)[N]C=N1 + hydrogen atom ([H]) | 418 |
| C-H | CC(C)(CC(F)F)C(N)C(F)(F)c1nc[nH]c1[C]=NO + hydrogen atom ([H]) | 454 |
| O-H | CC(C)(CC(F)F)C(N)C(F)(F)c1nc[nH]c1C=N[O] + hydrogen atom ([H]) | 354 |

## CC(C)(CN)CCc1ccccc1

| bond | radicals formed | bond dissociation enthalpy (kJ/mol) |
| --- | --- | --- |
| C-C | methyl radical ([CH3]) + C[C](CN)CCc1ccccc1 | 362 |
| C-C | C[C](C)CCc1ccccc1 + [CH2]N | 330 |
| C-N | [CH2]C(C)(C)CCc1ccccc1 + amino radical ([NH2]) | 360 |
| C-C | C[C](C)CN + [CH2]Cc1ccccc1 | 364 |
| C-C | [CH2]C(C)(C)CN + benzyl radical ([CH2]c1ccccc1) | 322 |
| C-C | [CH2]CC(C)(C)CN + phenyl radical ([c]1ccccc1) | 428 |
| C-H | [CH2]C(C)(CN)CCc1ccccc1 + hydrogen atom ([H]) | 427 |
| C-H | CC(C)([CH]N)CCc1ccccc1 + hydrogen atom ([H]) | 386 |
| N-H | CC(C)(C[NH])CCc1ccccc1 + hydrogen atom ([H]) | 420 |
| C-H | CC(C)([CH]Cc1ccccc1)CN + hydrogen atom ([H]) | 413 |
| C-H | CC(C)(CN)C[CH]c1ccccc1 + hydrogen atom ([H]) | 363 |
| C-H | CC(C)(CN)CCc1[c]cccc1 + hydrogen atom ([H]) | 470 |
| C-H | CC(C)(CN)CCc1c[c]ccc1 + hydrogen atom ([H]) | 470 |
| C-H | CC(C)(CN)CCc1cc[c]cc1 + hydrogen atom ([H]) | 472 |

## CN(C)c1cccc(S(=O)(=O)NCC=O)c1

| bond | radicals formed | bond dissociation enthalpy (kJ/mol) |
| --- | --- | --- |
| C-N | methyl radical ([CH3]) + C[N]c1cccc(S(=O)(=O)NCC=O)c1 | 300 |
| C-N | C[N]C + O=CCNS(=O)(=O)c1c[c]ccc1 | 404 |
| C-S | CN(C)c1c[c]ccc1 + O=CCN[S](=O)=O | 363 |
| N-S | CN(C)c1cccc([S](=O)=O)c1 + [NH]CC=O | 311 |
| C-N | CN(C)c1cccc(S([NH])(=O)=O)c1 + [CH2]C=O | 345 |
| C-C | [CH2]NS(=O)(=O)c1cccc(N(C)C)c1 + formyl radical ([CH]=O) | 330 |
| C-H | [CH2]N(C)c1cccc(S(=O)(=O)NCC=O)c1 + hydrogen atom ([H]) | 379 |
| C-H | CN(C)c1[c]ccc(S(=O)(=O)NCC=O)c1 + hydrogen atom ([H]) | 467 |
| C-H | CN(C)c1c[c]cc(S(=O)(=O)NCC=O)c1 + hydrogen atom ([H]) | 471 |
| C-H | CN(C)c1cc[c]c(S(=O)(=O)NCC=O)c1 + hydrogen atom ([H]) | 483 |
| N-H | CN(C)c1cccc(S(=O)(=O)[N]CC=O)c1 + hydrogen atom ([H]) | 438 |
| C-H | CN(C)c1cccc(S(=O)(=O)N[CH]C=O)c1 + hydrogen atom ([H]) | 338 |
| C-H | CN(C)c1cccc(S(=O)(=O)NC[C]=O)c1 + hydrogen atom ([H]) | 378 |
| C-H | CN(C)c1[c]c(S(=O)(=O)NCC=O)ccc1 + hydrogen atom ([H]) | 472 |

## C#Cc1csc(CN)n1

| bond | radicals formed | bond dissociation enthalpy (kJ/mol) |
| --- | --- | --- |
| C-C | [C]#C + NCc1n[c]cs1 | 586 |
| C-C | C#Cc1cs[c]n1 + [CH2]N | 405 |
| C-N | C#Cc1csc([CH2])n1 + amino radical ([NH2]) | 305 |
| C-H | [C]#Cc1csc(CN)n1 + hydrogen atom ([H]) | 540 |
| C-H | C#Cc1[c]sc(CN)n1 + hydrogen atom ([H]) | 495 |
| C-H | C#Cc1csc([CH]N)n1 + hydrogen atom ([H]) | 320 |
| N-H | C#Cc1csc(C[NH])n1 + hydrogen atom ([H]) | 417 |

## CS(=O)(=O)C1CCC(=O)C(Cc2ccccc2)C1

| bond | radicals formed | bond dissociation enthalpy (kJ/mol) |
| --- | --- | --- |
| C-S | methyl radical ([CH3]) + O=C1CCC([S](=O)=O)CC1Cc1ccccc1 | 300 |
| C-S | C[S](=O)=O + O=C1CC[CH]CC1Cc1ccccc1 | 300 |
| C-C | CS(=O)(=O)C1C[CH]C(=O)CC1 + benzyl radical ([CH2]c1ccccc1) | 295 |
| C-C | [CH2]C1CC(S(C)(=O)=O)CCC1=O + phenyl radical ([c]1ccccc1) | 439 |
| C-H | [CH2]S(=O)(=O)C1CCC(=O)C(Cc2ccccc2)C1 + hydrogen atom ([H]) | 438 |
| C-H | CS(=O)(=O)[C]1CCC(=O)C(Cc2ccccc2)C1 + hydrogen atom ([H]) | 407 |
| C-H | CS(=O)(=O)C1[CH]CC(=O)C(Cc2ccccc2)C1 + hydrogen atom ([H]) | 407 |
| C-H | CS(=O)(=O)C1C[CH]C(=O)C(Cc2ccccc2)C1 + hydrogen atom ([H]) | 384 |
| C-H | CS(=O)(=O)C1CCC(=O)[C](Cc2ccccc2)C1 + hydrogen atom ([H]) | 369 |
| C-H | CS(=O)(=O)C1CCC(=O)C([CH]c2ccccc2)C1 + hydrogen atom ([H]) | 372 |
| C-H | CS(=O)(=O)C1CCC(=O)C(Cc2[c]cccc2)C1 + hydrogen atom ([H]) | 470 |
| C-H | CS(=O)(=O)C1CCC(=O)C(Cc2c[c]ccc2)C1 + hydrogen atom ([H]) | 471 |
| C-H | CS(=O)(=O)C1CCC(=O)C(Cc2cc[c]cc2)C1 + hydrogen atom ([H]) | 473 |
| C-H | CS(=O)(=O)C1[CH]C(Cc2ccccc2)C(=O)CC1 + hydrogen atom ([H]) | 404 |

## O=[N+]([O-])c1ncccc1S

| bond | radicals formed | bond dissociation enthalpy (kJ/mol) |
| --- | --- | --- |
| C-S | O=[N+]([O-])c1[c]cccn1 + sulfanyl radical ([SH]) | 367 |
| C-H | O=[N+]([O-])c1n[c]ccc1S + hydrogen atom ([H]) | 458 |
| C-H | O=[N+]([O-])c1nc[c]cc1S + hydrogen atom ([H]) | 478 |
| C-H | O=[N+]([O-])c1ncc[c]c1S + hydrogen atom ([H]) | 475 |
| S-H | O=[N+]([O-])c1ncccc1[S] + hydrogen atom ([H]) | 351 |
| C-N | O=[N+][O-] + Sc1[c]nccc1 | 267 |

## c1cc(CNC23CCCNC2CCN3)ccn1

| bond | radicals formed | bond dissociation enthalpy (kJ/mol) |
| --- | --- | --- |
| C-C | [c]1ccncc1 + [CH2]NC12CCCNC1CCN2 | 388 |
| C-N | [CH2]c1ccncc1 + [NH]C12CCCNC1CCN2 | 293 |
| C-N | [NH]Cc1ccncc1 + C1CNC2CCN[C]2C1 | 335 |
| C-H | [c]1cc(CNC23CCCNC2CCN3)ccn1 + hydrogen atom ([H]) | 439 |
| C-H | [c]1cnccc1CNC12CCCNC1CCN2 + hydrogen atom ([H]) | 470 |
| C-H | [CH](NC12CCCNC1CCN2)c1ccncc1 + hydrogen atom ([H]) | 319 |
| N-H | c1cc(C[N]C23CCCNC2CCN3)ccn1 + hydrogen atom ([H]) | 399 |
| C-H | [CH]1CCNC2CCNC12NCc1ccncc1 + hydrogen atom ([H]) | 415 |
| C-H | [CH]1CNC2CCNC2(NCc2ccncc2)C1 + hydrogen atom ([H]) | 417 |
| C-H | [CH]1CCC2(NCc3ccncc3)NCCC2N1 + hydrogen atom ([H]) | 388 |
| N-H | c1cc(CNC23CCC[N]C2CCN3)ccn1 + hydrogen atom ([H]) | 399 |
| C-H | c1cc(CNC23CCCN[C]2CCN3)ccn1 + hydrogen atom ([H]) | 382 |
| C-H | [CH]1CNC2(NCc3ccncc3)CCCNC12 + hydrogen atom ([H]) | 410 |
| C-H | [CH]1CC2NCCCC2(NCc2ccncc2)N1 + hydrogen atom ([H]) | 379 |
| N-H | c1cc(CNC23CCCNC2CC[N]3)ccn1 + hydrogen atom ([H]) | 392 |